Relaxed molecules: calculated positions (Å); atoms in the order of the SMILES, hydrogens last

CS[C@@H]1C(=O)N[C@@H]1c1cccs1

{"atoms": ["C", "S", "C", "C", "O", "N", "C", "C", "C", "C", "C", "S", "H", "H", "H", "H", "H", "H", "H", "H", "H"],
 "positions": [[1.981, -0.802, 0.855], [1.24, -1.987, -0.283], [0.636, -0.934, -1.581], [1.458, 0.289, -2.043], [2.587, 0.486, -2.391], [0.364, 1.105, -1.914], [-0.549, 0.09, -1.396], [-1.048, 0.346, -0.013], [-1.788, -0.485, 0.781], [-2.061, 0.077, 2.058], [-1.53, 1.327, 2.201], [-0.689, 1.821, 0.796], [1.227, -0.217, 1.372], [2.536, -1.396, 1.578], [2.675, -0.154, 0.324], [0.443, -1.591, -2.428], [0.214, 2.059, -2.202], [-1.381, -0.127, -2.066], [-2.106, -1.469, 0.47], [-2.624, -0.422, 2.832], [-1.587, 1.982, 3.054]]}

Bonds of each atom but hydrogen, with their lengths:
C1: S2 1.802, H13 1.085, H14 1.088, H15 1.088
S2: C1 1.802, C3 1.777
C3: S2 1.777, C4 1.544, C7 1.577, H16 1.089
C4: C3 1.544, O5 1.198, N6 1.371
O5: C4 1.198
N6: C4 1.371, C7 1.460, H17 1.008
C7: C3 1.577, N6 1.460, C8 1.492, H18 1.090
C8: C7 1.492, C9 1.367, S12 1.720
C9: C8 1.367, C10 1.422, H19 1.080
C10: C9 1.422, C11 1.366, H20 1.079
C11: C10 1.366, S12 1.710, H21 1.077
S12: C8 1.720, C11 1.710

O=C(O)N([SiH3])[N+](=O)[O-]

{"atoms": ["O", "C", "O", "N", "Si", "N", "O", "O", "H", "H", "H", "H"],
 "positions": [[1.581, 1.526, 0.641], [1.429, 0.435, 0.18], [2.411, -0.371, -0.163], [0.084, -0.033, -0.014], [-1.385, 0.938, 0.402], [-0.229, -1.27, -0.537], [0.653, -2.054, -0.877], [-1.422, -1.491, -0.622], [2.034, -1.202, -0.518], [-2.147, 1.128, -0.834], [-2.132, 0.188, 1.416], [-0.878, 2.203, 0.926]]}

Bonds of each atom but hydrogen, with their lengths:
O1: C2 1.194
C2: O1 1.194, O3 1.316, N4 1.437
O3: C2 1.316, H9 0.979
N4: C2 1.437, Si5 1.809, N6 1.379
Si5: N4 1.809, H10 1.464, H11 1.466, H12 1.460
N6: N4 1.379, O7 1.228, O8 1.216
O7: N6 1.228
O8: N6 1.216

CN(C)[C@@H](O)/C=C/Br

{"atoms": ["C", "N", "C", "C", "O", "C", "C", "Br", "H", "H", "H", "H", "H", "H", "H", "H", "H", "H"],
 "positions": [[0.835, -0.116, -1.418], [-0.11, 0.777, -0.76], [0.56, 1.953, -0.235], [-0.931, 0.107, 0.236], [-1.845, -0.748, -0.403], [-0.153, -0.696, 1.245], [-0.333, -1.996, 1.429], [0.672, -2.98, 2.685], [0.321, -1.021, -1.733], [1.234, 0.384, -2.299], [1.673, -0.398, -0.768], [-0.168, 2.615, 0.232], [1.339, 1.713, 0.501], [1.033, 2.487, -1.056], [-1.46, 0.906, 0.77], [-2.2, -0.244, -1.141], [0.581, -0.156, 1.828], [-1.053, -2.586, 0.887]]}

Bonds of each atom but hydrogen, with their lengths:
C1: N2 1.457, H9 1.087, H10 1.089, H11 1.097
N2: C1 1.457, C3 1.452, C4 1.454
C3: N2 1.452, H12 1.089, H13 1.098, H14 1.088
C4: N2 1.454, O5 1.405, C6 1.506, H15 1.097
O5: C4 1.405, H16 0.962
C6: C4 1.506, C7 1.325, H17 1.082
C7: C6 1.325, Br8 1.886, H18 1.077
Br8: C7 1.886

C4 [C@@H]: H15, O5, C6 clockwise seen from N2
C6=C7 E: C4 and Br8 on opposite sides

CS[C@@H]1CS1

{"atoms": ["C", "S", "C", "C", "S", "H", "H", "H", "H", "H", "H"],
 "positions": [[0.403, -1.768, -0.85], [1.212, -0.408, 0.003], [-0.11, 0.769, -0.043], [-0.245, 1.682, 1.113], [-1.591, 0.478, 0.972], [0.131, -1.487, -1.864], [-0.481, -2.073, -0.294], [1.113, -2.591, -0.885], [-0.339, 1.174, -1.02], [0.421, 1.515, 1.948], [-0.516, 2.709, 0.92]]}

Bonds of each atom but hydrogen, with their lengths:
C1: S2 1.798, H6 1.087, H7 1.088, H8 1.087
S2: C1 1.798, C3 1.771
C3: S2 1.771, C4 1.479, S5 1.819, H9 1.082
C4: C3 1.479, S5 1.811, H10 1.081, H11 1.080
S5: C3 1.819, C4 1.811

[N-]=[N+]=NC(=O)c1ccc(Br)cc1

{"atoms": ["N", "N", "N", "C", "O", "C", "C", "C", "C", "Br", "C", "C", "H", "H", "H", "H"],
 "positions": [[-2.502, -3.697, 1.964], [-2.1, -2.815, 1.398], [-1.745, -1.828, 0.718], [-0.412, -1.434, 1.024], [0.275, -2.002, 1.84], [0.029, -0.262, 0.234], [-0.801, 0.364, -0.694], [-0.343, 1.462, -1.41], [0.948, 1.922, -1.185], [1.575, 3.414, -2.152], [1.79, 1.309, -0.263], [1.323, 0.214, 0.446], [-1.802, -0.007, -0.856], [-0.977, 1.955, -2.131], [2.789, 1.687, -0.106], [1.951, -0.284, 1.171]]}

Bonds of each atom but hydrogen, with their lengths:
N1: N2 1.122
N2: N1 1.122, N3 1.250
N3: N2 1.250, C4 1.423
C4: N3 1.423, O5 1.208, C6 1.481
O5: C4 1.208
C6: C4 1.481, C7 1.394, C12 1.395
C7: C6 1.394, C8 1.389, H13 1.080
C8: C7 1.389, C9 1.389, H14 1.079
C9: C8 1.389, Br10 1.885, C11 1.391
Br10: C9 1.885
C11: C9 1.391, C12 1.386, H15 1.080
C12: C6 1.395, C11 1.386, H16 1.081

N#CC[C@@H]1C(=O)OC[C@H]1C=O

{"atoms": ["N", "C", "C", "C", "C", "O", "O", "C", "C", "C", "O", "H", "H", "H", "H", "H", "H", "H"],
 "positions": [[1.395, -2.736, 1.092], [0.699, -1.866, 1.401], [-0.151, -0.72, 1.725], [-0.557, 0.049, 0.471], [-1.558, -0.713, -0.38], [-2.419, -1.449, -0.004], [-1.346, -0.431, -1.689], [-0.258, 0.489, -1.836], [0.536, 0.389, -0.524], [1.3, 1.646, -0.208], [1.084, 2.328, 0.764], [0.392, -0.064, 2.402], [-1.048, -1.076, 2.23], [-1.045, 0.974, 0.792], [0.31, 0.195, -2.713], [-0.668, 1.49, -1.984], [1.25, -0.435, -0.611], [2.086, 1.929, -0.929]]}

Bonds of each atom but hydrogen, with their lengths:
N1: C2 1.156
C2: N1 1.156, C3 1.463
C3: C2 1.463, C4 1.526, H12 1.088, H13 1.089
C4: C3 1.526, C5 1.519, C9 1.517, H14 1.094
C5: C4 1.519, O6 1.193, O7 1.356
O6: C5 1.193
O7: C5 1.356, C8 1.432
C8: O7 1.432, C9 1.537, H15 1.085, H16 1.092
C9: C4 1.517, C8 1.537, C10 1.505, H17 1.094
C10: C9 1.505, O11 1.207, H18 1.104
O11: C10 1.207